**Effects of one substituent (computed, gas phase, 298.15 K, from a machine-learned potential, ±0.03 eV)**

Bond dissociation enthalpy

substituent: molecule | product | bond dissociation enthalpy (eV)
2-furyl: CS(=O)Cc1ccco1 | CS(=O)[CH]c1ccco1 + [H] | 3.746
isopropenyl: C=C(C)CS(C)=O | C=C(C)[CH]S(C)=O + [H] | 3.875
ethynyl: C#CCS(C)=O | C#C[CH]S(C)=O + [H] | 3.919
4-(trifluoromethyl)phenyl: CS(=O)Cc1ccc(C(F)(F)F)cc1 | CS(=O)[CH]c1ccc(C(F)(F)F)cc1 + [H] | 3.956
cyano: CS(=O)CC#N | CS(=O)[CH]C#N + [H] | 4.077
silyl: CS(=O)C[SiH3] | CS(=O)[CH][SiH3] + [H] | 4.161
2-oxopropyl: CC(=O)CCS(C)=O | CC(=O)C[CH]S(C)=O + [H] | 4.251
methyl: CCS(C)=O | C[CH]S(C)=O + [H] | 4.261
trifluoromethoxy: CS(=O)COC(F)(F)F | CS(=O)[CH]OC(F)(F)F + [H] | 4.306
propargyl: C#CCCS(C)=O | C#CC[CH]S(C)=O + [H] | 4.314
fluoromethyl: CS(=O)CCF | CS(=O)[CH]CF + [H] | 4.339
H: CS(C)=O | [CH2]S(C)=O + [H] | 4.400

hydroxy: Oc1ccc(-c2ccccc2)[nH]1 | OC1=CC=C(c2ccccc2)[N]1 + [H] | 3.244
methoxy: COc1ccc(-c2ccccc2)[nH]1 | COC1=CC=C(c2ccccc2)[N]1 + [H] | 3.273
cyclopropyl: c1ccc(-c2ccc(C3CC3)[nH]2)cc1 | C1=C(c2ccccc2)[N]C(C2CC2)=C1 + [H] | 3.582
phenyl: c1ccc(-c2ccc(-c3ccccc3)[nH]2)cc1 | C1=C(c2ccccc2)[N]C(c2ccccc2)=C1 + [H] | 3.596
chloro: Clc1ccc(-c2ccccc2)[nH]1 | ClC1=CC=C(c2ccccc2)[N]1 + [H] | 3.604
vinyl: C=Cc1ccc(-c2ccccc2)[nH]1 | C=CC1=CC=C(c2ccccc2)[N]1 + [H] | 3.636
isopropyl: CC(C)c1ccc(-c2ccccc2)[nH]1 | CC(C)C1=CC=C(c2ccccc2)[N]1 + [H] | 3.695
tert-butyl: CC(C)(C)c1ccc(-c2ccccc2)[nH]1 | CC(C)(C)C1=CC=C(c2ccccc2)[N]1 + [H] | 3.695
ethynyl: C#Cc1ccc(-c2ccccc2)[nH]1 | C#CC1=CC=C(c2ccccc2)[N]1 + [H] | 3.778
trifluoromethyl: FC(F)(F)c1ccc(-c2ccccc2)[nH]1 | FC(F)(F)C1=CC=C(c2ccccc2)[N]1 + [H] | 3.861
cyano: N#Cc1ccc(-c2ccccc2)[nH]1 | N#CC1=CC=C(c2ccccc2)[N]1 + [H] | 3.871
methoxycarbonyl: COC(=O)c1ccc(-c2ccccc2)[nH]1 | COC(=O)C1=CC=C(c2ccccc2)[N]1 + [H] | 4.047

Proton affinity

substituent: molecule | product | proton affinity (eV)
cyano: N#Cc1nccc(Br)n1 | N#Cc1nc(Br)cc[nH+]1 | 8.574
bromo: Brc1ccnc(Br)n1 | Brc1cc[nH+]c(Br)n1 | 8.987
methylsulfonyl: CS(=O)(=O)c1nccc(Br)n1 | CS(=O)(=O)c1nc(Br)cc[nH+]1 | 9.034
formyl: O=Cc1nccc(Br)n1 | O=Cc1nc(Br)cc[nH+]1 | 9.132
ethynyl: C#Cc1nccc(Br)n1 | C#Cc1nc(Br)cc[nH+]1 | 9.188
hydroxy: Oc1nccc(Br)n1 | Oc1nc(Br)cc[nH+]1 | 9.209
methyl: Cc1nccc(Br)n1 | Cc1nc(Br)cc[nH+]1 | 9.322
methylthio: CSc1nccc(Br)n1 | CSc1nc(Br)cc[nH+]1 | 9.372
acetyl: CC(=O)c1nccc(Br)n1 | CC(=O)c1nc(Br)cc[nH+]1 | 9.375
methoxycarbonyl: COC(=O)c1nccc(Br)n1 | COC(=O)c1nc(Br)cc[nH+]1 | 9.375
benzyl: Brc1ccnc(Cc2ccccc2)n1 | Brc1cc[nH+]c(Cc2ccccc2)n1 | 9.596
dimethylamino: CN(C)c1nccc(Br)n1 | CN(C)c1nc(Br)cc[nH+]1 | 9.684